## Tautomers (calculated, gas phase, 298.15 K, machine-learned potential, ±0.3 kcal/mol)

| tautomer A | tautomer B | ΔH (A to B) (kcal/mol) | ΔG (A to B) (kcal/mol) |
| --- | --- | --- | --- |
| COC(O)=CSCS | COC(=O)CSCS | -24.3 | -24.0 |
| ON=CCCCl | O=NCCCCl | 15.3 | 15.3 |
| OC(Cl)=C1CC1 | O=C(Cl)C1CC1 | -32.2 | -31.0 |
| O=c1[nH]c(Br)cs1 | Oc1nc(Br)cs1 | 6.5 | 6.7 |
| CC(C)CCC=CO | CC(C)CCCC=O | -8.6 | -9.1 |
| NC(C=[N+]([O-])O)C(F)F | NC(C[N+](=O)[O-])C(F)F | -12.2 | -12.1 |
| COC(O)=C(Br)CO | COC(=O)C(Br)CO | -26.2 | -25.5 |
| C=C(O)NC(C)Cl | CC(=O)NC(C)Cl | -24.6 | -25.7 |
| CC(O)=NC(C)Cl | CC(=O)NC(C)Cl | -11.9 | -12.8 |